# Geometry and vibrations of C(=N\c1ccc2ccncc2c1)/c1ccccc1, C16H12N2, computed (isolated molecules, Å, at the energy minimum)

30
C(=N\c1ccc2ccncc2c1)/c1ccccc1
C 0.30 -0.82 -1.12
N 0.17 -1.04 0.13
C -0.38 -0.02 0.93
C -1.33 -0.41 1.91
C -1.91 0.52 2.74
C -1.54 1.88 2.64
C -2.08 2.90 3.47
C -1.65 4.19 3.31
N -0.71 4.57 2.40
C -0.21 3.63 1.63
C -0.57 2.27 1.69
C -0.00 1.30 0.83
C 0.93 -1.78 -2.03
C 1.01 -1.47 -3.38
C 1.61 -2.36 -4.27
C 2.11 -3.57 -3.80
C 2.02 -3.88 -2.45
C 1.43 -3.00 -1.56
H -0.07 0.11 -1.57
H -1.58 -1.46 1.99
H -2.64 0.21 3.48
H -2.82 2.65 4.21
H -2.04 4.98 3.93
H 0.53 3.95 0.90
H 0.76 1.60 0.12
H 0.62 -0.53 -3.74
H 1.68 -2.11 -5.32
H 2.58 -4.26 -4.49
H 2.42 -4.82 -2.09
H 1.36 -3.22 -0.51

Harmonic vibrations (cm^-1): 34, 43, 50, 113, 134, 178, 187, 270, 274, 319, 382, 410, 413, 463, 481, 493, 509, 537, 562, 626, 630, 659, 672, 704, 763, 769, 789, 798, 813, 860, 863, 864, 894, 928, 940, 950, 982, 984, 991, 996, 1002, 1014, 1017, 1046, 1055, 1098, 1153, 1162, 1174, 1190, 1200, 1234, 1251, 1277, 1293, 1329, 1351, 1361, 1383, 1399, 1422, 1452, 1482, 1487, 1530, 1542, 1607, 1628, 1632, 1651, 1668, 1684, 3029, 3144, 3173, 3177, 3180, 3182, 3186, 3197, 3198, 3204, 3207, 3212
Zero-point energy: 148.9 kcal/mol
Entropy at 298.15 K (vibrations below 60 cm^-1 counted as 60): 486.9 J/(mol K)
Rotational constants (GHz): 1.537, 0.159, 0.147